Computed positions (Å), relaxed molecules. Atoms in the order of the SMILES, hydrogens last

CCNC(=O)NC=O

Bonds of each atom but hydrogen, with their lengths:
C1: C2 1.519, H9 1.089, H10 1.089, H11 1.088
C2: C1 1.519, N3 1.451, H12 1.087, H13 1.088
N3: C2 1.451, C4 1.340, H14 1.010
C4: N3 1.340, O5 1.215, N6 1.419
O5: C4 1.215
N6: C4 1.419, C7 1.362, H15 1.006
C7: N6 1.362, O8 1.213, H16 1.097
O8: C7 1.213

atom x y z
C1 -1.928 0.002 -1.375
C2 -0.467 -0.389 -1.514
N3 0.236 -0.374 -0.245
C4 0.732 0.773 0.239
O5 0.701 1.856 -0.310
N6 1.356 0.673 1.510
C7 1.478 -0.413 2.323
O8 1.069 -1.530 2.083
H9 -2.418 -0.008 -2.348
H10 -2.455 -0.689 -0.719
H11 -2.008 1.005 -0.962
H12 0.044 0.300 -2.182
H13 -0.372 -1.392 -1.926
H14 0.297 -1.192 0.344
H15 1.731 1.551 1.828
H16 2.003 -0.172 3.256

Nc1ccc([C@H](N)C(=O)O)cc1

Bonds of each atom but hydrogen, with their lengths:
N1: C2 1.395, H13 1.006, H14 1.007
C2: N1 1.395, C3 1.395, C12 1.398
C3: C2 1.395, C4 1.388, H15 1.082
C4: C3 1.388, C5 1.391, H16 1.083
C5: C4 1.391, C6 1.506, C11 1.396
C6: C5 1.506, N7 1.470, C8 1.534, H17 1.091
N7: C6 1.470, H18 1.011, H19 1.011
C8: C6 1.534, O9 1.199, O10 1.339
O9: C8 1.199
O10: C8 1.339, H20 0.977
C11: C5 1.396, C12 1.386, H21 1.082
C12: C2 1.398, C11 1.386, H22 1.083

atom x y z
N1 3.453 -1.491 0.585
C2 2.214 -0.928 0.279
C3 2.042 -0.170 -0.879
C4 0.821 0.433 -1.148
C5 -0.255 0.301 -0.277
C6 -1.573 0.966 -0.574
N7 -1.938 1.886 0.513
C8 -2.665 -0.102 -0.715
O9 -2.789 -0.783 -1.694
O10 -3.449 -0.225 0.364
C11 -0.080 -0.459 0.881
C12 1.136 -1.063 1.159
H13 4.036 -1.673 -0.214
H14 3.406 -2.291 1.194
H15 2.867 -0.052 -1.569
H16 0.703 1.009 -2.057
H17 -1.502 1.457 -1.546
H18 -1.107 2.284 0.928
H19 -2.509 2.648 0.172
H20 -3.164 0.491 0.964
H21 -0.904 -0.592 1.570
H22 1.254 -1.649 2.062

Cc1ccc(/C=C\C(=O)CC=O)cc1

Bonds of each atom but hydrogen, with their lengths:
C1: C2 1.501, H15 1.090, H16 1.088, H17 1.089
C2: C1 1.501, C3 1.398, C14 1.392
C3: C2 1.398, C4 1.384, H18 1.084
C4: C3 1.384, C5 1.400, H19 1.083
C5: C4 1.400, C6 1.465, C13 1.394
C6: C5 1.465, C7 1.344, H20 1.084
C7: C6 1.344, C8 1.483, H21 1.082
C8: C7 1.483, O9 1.217, C10 1.519
O9: C8 1.217
C10: C8 1.519, C11 1.510, H22 1.086, H23 1.094
C11: C10 1.510, O12 1.206, H24 1.100
O12: C11 1.206
C13: C5 1.394, C14 1.390, H25 1.082
C14: C2 1.392, C13 1.390, H26 1.083

atom x y z
C1 3.346 -0.221 -1.762
C2 1.921 -0.447 -1.347
C3 0.898 -0.466 -2.299
C4 -0.419 -0.678 -1.929
C5 -0.762 -0.856 -0.583
C6 -2.165 -1.040 -0.203
C7 -2.784 -0.544 0.882
C8 -2.246 0.406 1.885
O9 -2.585 0.319 3.051
C10 -1.366 1.568 1.457
C11 -0.158 1.707 2.353
O12 0.923 2.066 1.957
C13 0.261 -0.870 0.364
C14 1.582 -0.660 -0.014
H15 3.711 -1.050 -2.368
H16 3.995 -0.123 -0.894
H17 3.436 0.686 -2.358
H18 1.141 -0.311 -3.344
H19 -1.198 -0.686 -2.681
H20 -2.751 -1.674 -0.859
H21 -3.794 -0.864 1.101
H22 -1.060 1.541 0.415
H23 -1.979 2.459 1.623
H24 -0.330 1.458 3.411
H25 0.024 -1.064 1.402
H26 2.358 -0.657 0.741